# Effects of one substituent, computed (isolated molecules, 298.15 K, ±0.02 eV)

## Bond dissociation enthalpy

substituent: molecule; product; bond dissociation enthalpy (eV)
ethynyl: C#CCC#CCCc1ccccc1; C#C[CH2] + [C]#CCCc1ccccc1; 4.811
acetamido: CC(=O)NCC#CCCc1ccccc1; [CH2]NC(C)=O + [C]#CCCc1ccccc1; 5.116
bromo: BrCC#CCCc1ccccc1; [CH2]Br + [C]#CCCc1ccccc1; 5.313
cyclopropyl: C(#CCC1CC1)CCc1ccccc1; [C]#CCCc1ccccc1 + [CH2]C1CC1; 5.313
isopropyl: CC(C)CC#CCCc1ccccc1; [CH2]C(C)C + [C]#CCCc1ccccc1; 5.458

substituent: molecule; product; bond dissociation enthalpy (eV)
aminomethyl: COC(=O)c1cccc(CN)c1; [CH2]OC(=O)c1cccc(CN)c1 + [H]; 4.297
ethyl: CCc1cccc(C(=O)OC)c1; [CH2]OC(=O)c1cccc(CC)c1 + [H]; 4.297
methyl: COC(=O)c1cccc(C)c1; [CH2]OC(=O)c1cccc(C)c1 + [H]; 4.298
methoxycarbonyl: COC(=O)c1cccc(C(=O)OC)c1; [CH2]OC(=O)c1cccc(C(=O)OC)c1 + [H]; 4.305
chloro: COC(=O)c1cccc(Cl)c1; [CH2]OC(=O)c1cccc(Cl)c1 + [H]; 4.309

## Proton affinity

substituent: molecule; product; proton affinity (eV)
difluoromethyl: O=C(O)Cc1cccnc1C(F)F; O=C(O)Cc1ccc[nH+]c1C(F)F; 9.535
hydroxy: O=C(O)Cc1cccnc1O; O=C(O)Cc1ccc[nH+]c1O; 9.857
dihydroxyboryl: O=C(O)Cc1cccnc1B(O)O; O=C(O)Cc1ccc[nH+]c1B(O)O; 9.949
cyclobutyl: O=C(O)Cc1cccnc1C1CCC1; O=C(O)Cc1ccc[nH+]c1C1CCC1; 10.060
4-methylphenyl: Cc1ccc(-c2ncccc2CC(=O)O)cc1; Cc1ccc(-c2[nH+]cccc2CC(=O)O)cc1; 10.089